Calculated bond strengths (isolated molecules, 298.15 K, some bonds left out, ±0.6 kcal/mol)

**COC(=O)c1ccccc1SC**

| bond | radicals formed | bond dissociation enthalpy (kcal/mol) |
| --- | --- | --- |
| C-H | COC(=O)c1[c]cccc1SC + [H] | 114.3 |
| C-H | COC(=O)c1c[c]ccc1SC + [H] | 113.8 |
| C-H | COC(=O)c1cc[c]cc1SC + [H] | 112.5 |
| C-H | COC(=O)c1ccc[c]c1SC + [H] | 110.9 |
| C-C | CO[C]=O + CSc1[c]cccc1 | 103.8 |
| C-H | [CH2]OC(=O)c1ccccc1SC + [H] | 99.5 |
| C-O | C[O] + CSc1ccccc1[C]=O | 99.2 |
| C-H | [CH2]Sc1ccccc1C(=O)OC + [H] | 94.1 |
| C-S | COC(=O)c1[c]cccc1 + C[S] | 83.8 |
| C-O | [CH3] + CSc1ccccc1C([O])=O | 78.6 |
| C-S | COC(=O)c1ccccc1[S] + [CH3] | 69.0 |

**CC(=O)C(N)C(=O)OCC(C)(C)C**

| bond | radicals formed | bond dissociation enthalpy (kcal/mol) |
| --- | --- | --- |
| C-H | [CH2]C(C)(C)COC(=O)C(N)C(C)=O + [H] | 102.7 |
| N-H | CC(=O)C([NH])C(=O)OCC(C)(C)C + [H] | 102.4 |
| C-O | CC(=O)C(N)[C]=O + CC(C)(C)C[O] | 100.4 |
| C-H | CC(=O)C(N)C(=O)O[CH]C(C)(C)C + [H] | 99.1 |
| C-H | [CH2]C(=O)C(N)C(=O)OCC(C)(C)C + [H] | 96.3 |
| C-C | [CH2]OC(=O)C(N)C(C)=O + C[C](C)C | 88.6 |
| C-C | C[C](C)COC(=O)C(N)C(C)=O + [CH3] | 88.0 |
| C-C | [CH3] + CC(C)(C)COC(=O)C(N)[C]=O | 85.6 |
| C-N | CC(=O)[CH]C(=O)OCC(C)(C)C + [NH2] | 79.0 |
| C-H | CC(=O)[C](N)C(=O)OCC(C)(C)C + [H] | 71.0 |
| C-C | C[C]=O + CC(C)(C)COC(=O)[CH]N | 63.5 |